Bond dissociation enthalpies, computed (gas phase, 298.15 K, ±2 kJ/mol):

**CNC(=O)OCC(N)=O**

bond	radicals formed	bond dissociation enthalpy (kJ/mol)
C-N	methyl radical, [CH3] + [NH]C(=O)OCC(N)=O	401
C-N	C[NH] + NC(=O)CO[C]=O	430
C-O	CN[C]=O + NC(=O)C[O]	409
C-O	CNC([O])=O + [CH2]C(N)=O	357
C-C	[CH2]OC(=O)NC + N[C]=O	360
C-N	CNC(=O)OC[C]=O + amino radical, [NH2]	419
C-H	[CH2]NC(=O)OCC(N)=O + hydrogen atom, [H]	395
N-H	C[N]C(=O)OCC(N)=O + hydrogen atom, [H]	451
C-H	CNC(=O)O[CH]C(N)=O + hydrogen atom, [H]	393
N-H	CNC(=O)OCC([NH])=O + hydrogen atom, [H]	480

**COC(N)NC(=O)c1ccccc1**

bond	radicals formed	bond dissociation enthalpy (kJ/mol)
C-O	methyl radical, [CH3] + NC([O])NC(=O)c1ccccc1	360
C-O	methoxy radical, C[O] + N[CH]NC(=O)c1ccccc1	362
C-N	CO[CH]NC(=O)c1ccccc1 + amino radical, [NH2]	369
C-N	CO[CH]N + [NH]C(=O)c1ccccc1	399
C-N	COC([NH])N + O=[C]c1ccccc1	407
C-C	COC(N)N[C]=O + phenyl radical, [c]1ccccc1	425
C-H	[CH2]OC(N)NC(=O)c1ccccc1 + hydrogen atom, [H]	408
C-H	CO[C](N)NC(=O)c1ccccc1 + hydrogen atom, [H]	394
N-H	COC([NH])NC(=O)c1ccccc1 + hydrogen atom, [H]	435
N-H	COC(N)[N]C(=O)c1ccccc1 + hydrogen atom, [H]	450
C-H	COC(N)NC(=O)c1[c]cccc1 + hydrogen atom, [H]	465
C-H	COC(N)NC(=O)c1c[c]ccc1 + hydrogen atom, [H]	472
C-H	COC(N)NC(=O)c1cc[c]cc1 + hydrogen atom, [H]	472

**C=C(Cl)C=CC(N)=O**

bond	radicals formed	bond dissociation enthalpy (kJ/mol)
C-Cl	C=[C]C=CC(N)=O + chlorine atom, [Cl]	350
C-C	C=[C]Cl + [CH]=CC(N)=O	482
C-C	[CH]=CC(=C)Cl + N[C]=O	424
C-N	C=C(Cl)C=C[C]=O + amino radical, [NH2]	386
C-H	[CH]=C(Cl)C=CC(N)=O + hydrogen atom, [H]	473
C-H	C=C(Cl)[C]=CC(N)=O + hydrogen atom, [H]	441
C-H	C=C(Cl)C=[C]C(N)=O + hydrogen atom, [H]	467
N-H	C=C(Cl)C=CC([NH])=O + hydrogen atom, [H]	469